Geometry (computed, gas phase, Å, at the energy minimum):

26
C13H10O3
H -0.472 -4.883 1.189
C 0.002 -0.327 0.389
C 1.339 1.768 2.159
C -0.994 -4.123 1.765
C 0.971 3.522 -1.122
C 1.268 3.197 0.215
H 1.217 4.501 -1.507
H -2.065 -4.286 1.682
H -1.374 -1.638 -2.417
C -0.604 -1.232 -0.453
H -0.799 0.617 -3.290
C -0.899 -0.897 -1.792
C 0.370 2.589 -1.924
C 0.043 1.302 -1.427
O -0.653 -2.818 1.287
H 1.741 3.932 0.853
H 1.815 2.663 2.602
C 0.969 1.958 0.740
O -1.510 -3.420 -0.697
H 0.134 2.821 -2.954
C 0.340 0.966 -0.079
H -0.680 -4.142 2.802
H 0.223 -0.595 1.408
O 1.174 0.775 2.830
C -0.975 -2.598 0.007
C -0.580 0.346 -2.266
SMILES: COC(=O)c1ccc2cccc(C=O)c2c1

24
C12H9FO2
H 0.831 -0.431 1.447
C -0.280 -3.495 -0.997
C -1.030 0.590 -1.803
H 0.667 3.373 3.563
C 1.524 2.811 3.202
C 0.314 -0.148 0.543
C -1.206 -1.797 -2.453
H -1.279 -3.885 -2.866
H 2.218 3.492 2.718
H -1.726 -1.513 -3.357
C 0.064 1.175 0.267
F 0.768 -2.861 0.992
H 2.007 2.282 4.016
O 1.103 1.796 2.286
H -0.792 2.597 -1.099
H -1.549 0.871 -2.710
C 0.487 2.261 1.189
C -0.957 -3.117 -2.178
H -0.077 -4.531 -0.769
C -0.615 1.547 -0.918
O 0.301 3.435 0.980
C -0.108 -1.146 -0.364
C 0.122 -2.520 -0.134
C -0.789 -0.785 -1.555
SMILES: COC(=O)c1ccc2cccc(F)c2c1

28
C13H12O3
H 0.242 -3.792 -1.412
C -1.986 -3.221 -0.478
H -2.512 4.392 1.384
C 0.666 -2.822 -1.206
C -2.450 3.535 2.049
H -3.434 3.118 2.233
C -0.260 0.480 0.255
H -2.001 -3.449 -1.545
C -0.081 -1.833 -0.613
O -1.698 2.483 1.436
C 0.315 1.707 0.490
C 0.492 -0.551 -0.351
O -1.376 -1.967 -0.236
H -1.981 3.841 2.980
C 2.593 -1.353 -1.320
H -3.002 -3.135 -0.109
H -1.468 -4.018 0.057
C 1.841 -0.317 -0.712
C 2.403 0.958 -0.453
H 3.623 -1.168 -1.592
H 2.584 -3.361 -2.021
C 2.013 -2.569 -1.557
H -1.286 0.296 0.529
O 0.026 3.914 1.338
C -0.437 2.820 1.123
H 3.433 1.137 -0.730
C 1.661 1.949 0.131
H 2.080 2.925 0.329
SMILES: COC(=O)c1ccc2cccc(OC)c2c1

30
C13H12O4S
O 0.830 -2.783 -1.345
H -1.072 2.495 3.120
O -0.530 -1.351 2.521
H 1.956 -0.375 1.602
H -0.445 0.175 -3.645
O -0.306 0.537 4.115
C -0.068 -0.634 -1.689
C -1.496 3.297 1.147
H 1.598 -4.614 -1.008
H -1.862 4.242 1.522
O 0.374 -2.169 -3.455
S -0.036 -0.042 2.832
H 0.172 -1.239 0.332
C -1.450 3.053 -0.199
C -0.484 0.376 -2.585
H 2.069 -3.902 -2.579
C -0.932 1.571 -2.096
C -0.978 1.815 -0.701
H -1.776 3.805 -0.905
C -0.106 -0.434 -0.330
C 1.717 -0.052 2.612
H 2.099 -0.765 3.340
C 1.261 -4.046 -1.867
H 0.434 -4.549 -2.362
H 2.101 0.944 2.811
C -0.595 1.104 1.598
C -1.054 2.313 2.056
H -1.262 2.352 -2.769
C -0.551 0.802 0.202
C 0.391 -1.924 -2.274
SMILES: COC(=O)c1ccc2cccc(S(C)(=O)=O)c2c1

25
C12H10O2S
C -0.630 0.937 2.091
H 2.011 2.825 -3.678
C 0.403 -0.420 -1.237
C 1.854 1.760 -3.800
C -0.390 0.042 1.006
C -1.308 -1.776 2.372
S -0.188 2.632 1.878
H 1.180 1.562 -4.629
O 1.271 1.316 -2.570
C 0.060 -1.783 -1.087
C -0.496 -2.220 0.083
H 0.454 1.508 -0.353
C -1.189 0.469 3.257
H -1.372 1.146 4.080
H -1.964 -1.232 4.324
H 0.247 -2.456 -1.911
C 0.183 0.471 -0.214
C 1.006 0.002 -2.528
H 2.796 1.248 -3.977
H -0.574 3.020 3.097
C -1.527 -0.892 3.396
H -1.565 -2.821 2.477
O 1.235 -0.750 -3.444
H -0.762 -3.261 0.208
C -0.735 -1.327 1.159
SMILES: COC(=O)c1ccc2cccc(S)c2c1